## Conformers (computed, gas phase, atoms numbered as in the SMILES, hydrogens last, machine-learned potential, ±0.1 kcal/mol)

### C#CC(CCC(C)=O)(OC)OC

conformer	shape	energy above the lowest (kcal/mol)
1	C2-C3-C4-C5 179°; C3-C4-C5-C6 -75°; C4-C5-C6-C7 134°; C2-C3-O9-C10 -46°; C2-C3-O11-C12 -60°	0.00
2	C2-C3-C4-C5 -58°; C3-C4-C5-C6 -178°; C4-C5-C6-C7 178°; C2-C3-O9-C10 -58°; C2-C3-O11-C12 -178°	0.69
3	C2-C3-C4-C5 -51°; C3-C4-C5-C6 91°; C4-C5-C6-C7 -154°; C2-C3-O9-C10 -58°; C2-C3-O11-C12 -177°	1.77
4	C2-C3-C4-C5 178°; C3-C4-C5-C6 -81°; C4-C5-C6-C7 133°; C2-C3-O9-C10 60°; C2-C3-O11-C12 59°	1.84
5	C2-C3-C4-C5 -60°; C3-C4-C5-C6 -64°; C4-C5-C6-C7 -59°; C2-C3-O9-C10 -14°; C2-C3-O11-C12 65°	2.03

### C#CC(CF)(OC)OC

conformer	shape	energy above the lowest (kcal/mol)
1	C2-C3-C4-F5 -67°; C2-C3-O6-C7 174°; C2-C3-O8-C9 58°	0.00
2	C2-C3-C4-F5 60°; C2-C3-O6-C7 -62°; C2-C3-O8-C9 -46°	0.72
3	C2-C3-C4-F5 -175°; C2-C3-O6-C7 -60°; C2-C3-O8-C9 -179°	0.84
4	C2-C3-C4-F5 -53°; C2-C3-O6-C7 -56°; C2-C3-O8-C9 -38°	1.61
5	C2-C3-C4-F5 -60°; C2-C3-O6-C7 -63°; C2-C3-O8-C9 20°	2.07

### C#CC(CSC)(OC)OC

conformer	shape	energy above the lowest (kcal/mol)
1	C2-C3-C4-S5 -56°; C3-C4-S5-C6 -85°; C2-C3-O7-C8 180°; C2-C3-O9-C10 -56°	0.00
2	C2-C3-C4-S5 72°; C3-C4-S5-C6 -85°; C2-C3-O7-C8 -176°; C2-C3-O9-C10 -59°	0.01
3	C2-C3-C4-S5 -69°; C3-C4-S5-C6 173°; C2-C3-O7-C8 58°; C2-C3-O9-C10 178°	0.16
4	C2-C3-C4-S5 -163°; C3-C4-S5-C6 -67°; C2-C3-O7-C8 61°; C2-C3-O9-C10 62°	0.28
5	C2-C3-C4-S5 55°; C3-C4-S5-C6 -98°; C2-C3-O7-C8 54°; C2-C3-O9-C10 -179°	0.73

### C#CC(Cc1ccc(OC)cc1)(OC)OC

conformer	shape	energy above the lowest (kcal/mol)
1	C2-C3-C4-C5 -52°; C3-C4-C5-C6 103°; C7-C8-O9-C10 1°; C2-C3-O13-C14 -55°; C2-C3-O15-C16 -179°	0.00
2	C2-C3-C4-C5 51°; C3-C4-C5-C6 77°; C7-C8-O9-C10 -1°; C2-C3-O13-C14 178°; C2-C3-O15-C16 55°	0.03
3	C2-C3-C4-C5 54°; C3-C4-C5-C6 -99°; C7-C8-O9-C10 -180°; C2-C3-O13-C14 57°; C2-C3-O15-C16 49°	0.61
4	C2-C3-C4-C5 59°; C3-C4-C5-C6 -98°; C7-C8-O9-C10 -179°; C2-C3-O13-C14 -65°; C2-C3-O15-C16 8°	0.77
5	C2-C3-C4-C5 -60°; C3-C4-C5-C6 164°; C7-C8-O9-C10 -179°; C2-C3-O13-C14 174°; C2-C3-O15-C16 58°	0.92

### C#CC(Cc1ccc([N+](=O)[O-])cc1)(OC)OC

conformer	shape	energy above the lowest (kcal/mol)
1	C2-C3-C4-C5 -52°; C3-C4-C5-C6 103°; C7-C8-N9-O10 -180°; C2-C3-O14-C15 -55°; C2-C3-O16-C17 -179°	0.00
2	C2-C3-C4-C5 -59°; C3-C4-C5-C6 -84°; C7-C8-N9-O10 178°; C2-C3-O14-C15 -58°; C2-C3-O16-C17 -50°	0.58
3	C2-C3-C4-C5 58°; C3-C4-C5-C6 -99°; C7-C8-N9-O10 0°; C2-C3-O14-C15 -66°; C2-C3-O16-C17 16°	0.88
4	C2-C3-C4-C5 -175°; C3-C4-C5-C6 -78°; C7-C8-N9-O10 0°; C2-C3-O14-C15 50°; C2-C3-O16-C17 63°	1.02
5	C2-C3-C4-C5 57°; C3-C4-C5-C6 -159°; C7-C8-N9-O10 179°; C2-C3-O14-C15 -58°; C2-C3-O16-C17 -175°	1.06

### C#CCC(C)(OC)OC

conformer	shape	energy above the lowest (kcal/mol)
1	C2-C3-C4-C5 -65°; C3-C4-O6-C7 178°; C3-C4-O8-C9 53°	0.00
2	C2-C3-C4-C5 -53°; C3-C4-O6-C7 -59°; C3-C4-O8-C9 -176°	1.07
3	C2-C3-C4-C5 165°; C3-C4-O6-C7 177°; C3-C4-O8-C9 60°	2.56
4	C2-C3-C4-C5 66°; C3-C4-O6-C7 -56°; C3-C4-O8-C9 -68°	4.22
5	C2-C3-C4-C5 57°; C3-C4-O6-C7 142°; C3-C4-O8-C9 165°	4.45